# Calculated electron affinities of radicals (isolated molecules, 298.15 K, ±1.9 kJ/mol)

radical: anion; electron affinity (kJ/mol)
C[C](C#N)C(C)(C)C: C[C-](C#N)C(C)(C)C; 119